## Proton affinities of COC(=O)c1ccnc(S)c1 (computed, gas phase, 298.15 K, machine-learned potential, ±0.5 kcal/mol)

| ion formed | atom | proton affinity (kcal/mol) |
| --- | --- | --- |
| COC(=O)c1cc[nH+]c(S)c1 | N | 218.8 |
| COC(=[OH+])c1ccnc(S)c1 | O | 194.5 |
| COC(=O)c1ccnc([SH2+])c1 | S | 186.4 |
| C[OH+]C(=O)c1ccnc(S)c1 | O | 174.0 |